Interaction energies (computed, gas phase, molecules kept rigid in the shapes that they have in contact, zero with the same shapes far apart, from a machine-learned potential, ±0.004 eV):

**CO[C@@](C)(N)O and ethylene (C=C), H···C**

| distance (Å) | interaction energy (eV) |
| --- | --- |
| 2.05 | -0.071 |
| 2.25 | -0.145 |
| 2.45 | -0.162 |
| 2.65 | -0.153 |
| 2.85 | -0.133 |
| 3.15 | -0.100 |
| 3.45 | -0.072 |
| 3.95 | -0.041 |
| 4.45 | -0.023 |
| 5.45 | -0.008 |
| 6.45 | -0.003 |
| 8.45 | -0.001 |

**C1=CNCC1 and hydrogen fluoride (F), N···H**

| distance (Å) | interaction energy (eV) |
| --- | --- |
| 1.28 | -0.115 |
| 1.48 | -0.486 |
| 1.68 | -0.563 |
| 1.88 | -0.524 |
| 2.08 | -0.448 |
| 2.38 | -0.331 |
| 2.68 | -0.238 |
| 3.18 | -0.137 |
| 3.68 | -0.083 |
| 4.68 | -0.036 |
| 5.68 | -0.018 |
| 7.68 | -0.006 |

**benzonitrile (N#Cc1ccccc1) and hydrazine (NN), C···N**

| distance (Å) | interaction energy (eV) |
| --- | --- |
| 2.88 | -0.154 |
| 3.08 | -0.237 |
| 3.28 | -0.257 |
| 3.48 | -0.245 |
| 3.68 | -0.220 |
| 3.98 | -0.177 |
| 4.28 | -0.138 |
| 4.78 | -0.089 |
| 5.28 | -0.059 |
| 6.28 | -0.029 |
| 7.28 | -0.017 |
| 9.28 | -0.007 |